Calculated deprotonation enthalpies (isolated molecules, 298.15 K, ±0.5 kcal/mol)

**OB(O)CC(O)C(O)C1CC1**

ion formed,atom,deprotonation enthalpy (kcal/mol)
[O-]B(O)CC(O)C(O)C1CC1,O,344.6
[O-]C(CB(O)O)C(O)C1CC1,O,345.5
[O-]C(C(O)CB(O)O)C1CC1,O,352.5

**OB(O)CC(O)C(O)c1ccc(C(F)(F)F)cc1**

ion formed,atom,deprotonation enthalpy (kcal/mol)
[O-]B(O)CC(O)C(O)c1ccc(C(F)(F)F)cc1,O,336.4
[O-]C(CB(O)O)C(O)c1ccc(C(F)(F)F)cc1,O,336.8
[O-]C(c1ccc(C(F)(F)F)cc1)C(O)CB(O)O,O,344.1

**OC(CC(F)F)C(O)C(F)F**

ion formed,atom,deprotonation enthalpy (kcal/mol)
[O-]C(CC(F)F)C(O)C(F)F,O,343.0
[O-]C(C(F)F)C(O)CC(F)F,O,344.9

**OC(CC(F)F)C(O)c1ccc(Cl)cc1**

ion formed,atom,deprotonation enthalpy (kcal/mol)
[O-]C(c1ccc(Cl)cc1)C(O)CC(F)F,O,345.5
[O-]C(CC(F)F)C(O)c1ccc(Cl)cc1,O,345.5

**OC(CC1CO1)C(O)C1CC1**

ion formed,atom,deprotonation enthalpy (kcal/mol)
[O-]C(C(O)CC1CO1)C1CC1,O,355.8
[O-]C(CC1CO1)C(O)C1CC1,O,357.5

**OC(CC1CO1)C(O)c1cccs1**

ion formed,atom,deprotonation enthalpy (kcal/mol)
[O-]C(c1cccs1)C(O)CC1CO1,O,351.5
[O-]C(CC1CO1)C(O)c1cccs1,O,354.7

**OC(CCF)C(O)C1CCC1**

ion formed,atom,deprotonation enthalpy (kcal/mol)
[O-]C(CCF)C(O)C1CCC1,O,354.8
[O-]C(C(O)CCF)C1CCC1,O,356.6

**OC(CCl)C(O)Cc1cccs1**

ion formed,atom,deprotonation enthalpy (kcal/mol)
[O-]C(Cc1cccs1)C(O)CCl,O,351.1
[O-]C(CCl)C(O)Cc1cccs1,O,353.3

**OC(CF)C(O)OC(F)(F)F**

ion formed,atom,deprotonation enthalpy (kcal/mol)
[O-]C(CF)C(O)OC(F)(F)F,O,342.6

**OC(CS)C(O)OC(F)(F)F**

ion formed,atom,deprotonation enthalpy (kcal/mol)
OC(C[S-])C(O)OC(F)(F)F,S,327.0

**OC(Cc1ccc(Cl)cc1)C(O)C1CC1**

ion formed,atom,deprotonation enthalpy (kcal/mol)
[O-]C(Cc1ccc(Cl)cc1)C(O)C1CC1,O,352.8
[O-]C(C(O)Cc1ccc(Cl)cc1)C1CC1,O,355.2

**OC(Cc1ccncc1)C(O)c1ccc(F)cc1**

ion formed,atom,deprotonation enthalpy (kcal/mol)
[O-]C(Cc1ccncc1)C(O)c1ccc(F)cc1,O,347.2
[O-]C(c1ccc(F)cc1)C(O)Cc1ccncc1,O,347.4